Geometry and vibrations of CO[C@H]1[C@H](OC(F)(F)F)CCCC[C@H]1C, C10H17F3O2 (computed, gas phase, Å, at the energy minimum)

Harmonic vibrations (cm^-1): 30, 46, 62, 93, 125, 144, 169, 182, 211, 219, 237, 266, 310, 327, 344, 378, 410, 412, 464, 506, 508, 572, 604, 634, 668, 688, 787, 821, 865, 875, 893, 935, 969, 980, 996, 1031, 1053, 1059, 1089, 1113, 1126, 1135, 1162, 1170, 1185, 1190, 1222, 1232, 1239, 1268, 1286, 1297, 1324, 1330, 1352, 1362, 1368, 1385, 1393, 1399, 1406, 1408, 1428, 1438, 1484, 1488, 1493, 1501, 1505, 1506, 1509, 1511, 1516, 3006, 3011, 3014, 3022, 3032, 3037, 3040, 3043, 3065, 3066, 3075, 3086, 3091, 3095, 3108, 3115, 3140
Zero-point energy: 169.8 kcal/mol
Entropy at 298.15 K (vibrations below 60 cm^-1 counted as 60): 512.5 J/(mol K)
Rotational constants (GHz): 0.883, 0.397, 0.356

32
CO[C@H]1[C@H](OC(F)(F)F)CCCC[C@H]1C
C 2.211 -0.368 -1.672
O 1.614 -0.175 -0.406
C 0.325 0.415 -0.481
C -0.730 -0.675 -0.720
O -1.821 -0.082 -1.482
C -1.893 -0.442 -2.761
F -2.909 0.189 -3.324
F -2.082 -1.760 -2.918
F -0.781 -0.142 -3.454
C -1.376 -1.309 0.496
C -0.406 -1.681 1.618
C -0.178 -0.533 2.595
C 0.628 0.641 2.050
C 0.117 1.289 0.759
C 0.835 2.620 0.546
H 3.177 -0.832 -1.498
H 2.353 0.588 -2.183
H 1.614 -1.019 -2.316
H 0.286 1.066 -1.362
H -0.263 -1.449 -1.329
H -1.919 -2.188 0.147
H -2.127 -0.616 0.881
H 0.547 -2.018 1.204
H -0.827 -2.524 2.167
H 0.334 -0.913 3.481
H -1.155 -0.175 2.934
H 1.660 0.330 1.882
H 0.656 1.417 2.818
H -0.957 1.483 0.846
H 1.903 2.449 0.409
H 0.706 3.274 1.407
H 0.455 3.139 -0.334